**Geometry and vibrations, calculated (isolated molecules, Å, at the energy minimum)**

CC[C@@]1(OC(=O)[C@@H]2CCCSC2)C[C@@H]2CCN[C@H]2SCO1, C15H25NO3S2:

46
CC[C@@]1(OC(=O)[C@@H]2CCCSC2)C[C@@H]2CCN[C@H]2SCO1
C -3.1825 -0.1653 -0.2130
C -2.0252 -1.0904 0.1304
C -0.7192 -0.7212 -0.5582
O -0.3675 0.6779 -0.3031
C -0.1212 1.1052 0.9449
O -0.1378 0.4081 1.9294
C 0.1588 2.5947 0.9450
C 0.6948 3.0379 2.3010
C 1.0359 4.5232 2.3423
C -0.1720 5.4033 2.0606
S -0.8594 5.1186 0.4146
C -1.1237 3.3411 0.5664
C 0.4463 -1.6143 -0.1180
C 0.5499 -2.9427 -0.8576
C 1.2875 -4.0264 -0.0705
C 1.6325 -5.0489 -1.1490
N 1.7540 -4.2689 -2.3981
C 1.4056 -2.8847 -2.1238
S 0.5700 -2.1784 -3.5689
C 0.0959 -0.6141 -2.8194
O -0.9928 -0.7530 -1.9220
H -2.9937 0.8485 0.1385
H -3.3483 -0.1275 -1.2868
H -4.0948 -0.5173 0.2653
H -1.8518 -1.1063 1.2037
H -2.2539 -2.1095 -0.1861
H 0.8974 2.7904 0.1636
H 1.5747 2.4453 2.5511
H -0.0545 2.8090 3.0627
H 1.8179 4.7471 1.6136
H 1.4303 4.7706 3.3302
H -0.9532 5.2320 2.8041
H 0.0926 6.4592 2.0903
H -1.8974 3.1532 1.3153
H -1.4941 3.0043 -0.4001
H 0.3258 -1.7878 0.9495
H 1.3840 -1.0647 -0.2311
H -0.4410 -3.3118 -1.1343
H 0.6872 -4.4397 0.7385
H 2.1966 -3.6018 0.3627
H 2.5516 -5.5920 -0.9334
H 0.8302 -5.7804 -1.2546
H 2.6686 -4.3470 -2.8134
H 2.2826 -2.2565 -1.9188
H -0.2371 0.0259 -3.6324
H 0.9501 -0.1447 -2.3313

Harmonic vibrations (cm^-1): 17, 27, 42, 61, 70, 74, 101, 111, 135, 157, 172, 192, 210, 222, 234, 241, 274, 281, 297, 308, 344, 351, 360, 387, 389, 409, 452, 475, 480, 530, 561, 618, 645, 678, 702, 734, 741, 757, 768, 786, 790, 814, 839, 841, 877, 881, 890, 910, 934, 944, 949, 959, 972, 981, 1010, 1015, 1052, 1061, 1068, 1082, 1100, 1104, 1106, 1110, 1134, 1142, 1154, 1169, 1191, 1203, 1215, 1228, 1234, 1248, 1272, 1276, 1284, 1297, 1298, 1307, 1313, 1323, 1325, 1342, 1347, 1351, 1353, 1368, 1382, 1386, 1396, 1409, 1412, 1418, 1446, 1469, 1471, 1476, 1486, 1486, 1496, 1498, 1502, 1505, 1516, 1532, 1776, 2961, 3030, 3032, 3034, 3038, 3039, 3040, 3040, 3050, 3053, 3054, 3060, 3062, 3079, 3089, 3094, 3108, 3109, 3113, 3117, 3118, 3125, 3131, 3144, 3586
Zero-point energy: 1037 kJ/mol
Entropy at 298.15 K (vibrations below 60 cm^-1 counted as 60): 631.0 J/(mol K)
Rotational constants (GHz): 0.559, 0.119, 0.115

CC[C@@]1(OC(=O)[C@@H]2CCCSC2)C[C@H]2CCN[C@H]2SCO1, C15H25NO3S2:

46
CC[C@@]1(OC(=O)[C@@H]2CCCSC2)C[C@H]2CCN[C@H]2SCO1
C -1.8932 -1.3811 3.0950
C -2.1199 -1.7513 1.6377
C -1.5902 -0.7150 0.6546
O -0.2190 -0.3441 0.9727
C 0.7497 -1.2746 0.9416
O 0.5815 -2.4236 0.6154
C 2.1033 -0.6970 1.2985
C 2.0563 0.5082 2.2547
C 2.1433 1.8399 1.5182
C 3.5436 2.0972 0.9649
S 4.3050 0.6022 0.2462
C 2.8050 -0.3569 -0.0286
C -1.7270 -1.1956 -0.7956
C -0.7620 -0.6422 -1.8373
C -1.1821 -1.0289 -3.2774
C -1.0578 0.2624 -4.0974
N -0.1894 1.0978 -3.2651
C -0.5963 0.8804 -1.9046
S -2.1439 1.7826 -1.4653
C -1.9643 1.6593 0.3252
O -2.3427 0.4395 0.9209
H -2.3716 -2.1115 3.7449
H -2.3045 -0.3996 3.3188
H -0.8311 -1.3711 3.3384
H -3.1876 -1.8347 1.4293
H -1.6595 -2.7092 1.4107
H 2.6546 -1.5141 1.7616
H 1.1479 0.4670 2.8533
H 2.9007 0.4360 2.9416
H 1.4110 1.8611 0.7095
H 1.8847 2.6594 2.1899
H 3.5272 2.8866 0.2156
H 4.2097 2.4054 1.7701
H 2.1431 0.1919 -0.7000
H 3.1062 -1.2683 -0.5411
H -1.6172 -2.2795 -0.7961
H -2.7522 -0.9646 -1.0867
H 0.2312 -1.0522 -1.6483
H -0.5296 -1.8070 -3.6669
H -2.2025 -1.4083 -3.3006
H -2.0453 0.7123 -4.2464
H -0.6035 0.1055 -5.0732
H -0.2018 2.0745 -3.5244
H 0.1562 1.2514 -1.2082
H -2.6321 2.4021 0.7520
H -0.9340 1.9080 0.5817

Harmonic vibrations (cm^-1): 25, 35, 54, 58, 67, 86, 96, 129, 140, 153, 169, 182, 196, 208, 234, 254, 282, 296, 301, 312, 349, 352, 367, 376, 429, 450, 479, 508, 534, 586, 608, 621, 646, 665, 684, 713, 724, 750, 780, 794, 800, 805, 842, 843, 851, 876, 884, 899, 937, 950, 958, 963, 974, 993, 1006, 1013, 1046, 1052, 1063, 1075, 1088, 1107, 1130, 1135, 1138, 1144, 1156, 1168, 1185, 1203, 1220, 1232, 1236, 1251, 1261, 1271, 1288, 1294, 1299, 1305, 1316, 1320, 1328, 1338, 1344, 1355, 1358, 1373, 1378, 1385, 1390, 1392, 1402, 1416, 1450, 1469, 1472, 1474, 1486, 1488, 1496, 1502, 1505, 1509, 1514, 1534, 1776, 2998, 3044, 3048, 3051, 3055, 3056, 3057, 3058, 3061, 3065, 3068, 3071, 3086, 3088, 3098, 3107, 3110, 3112, 3117, 3122, 3122, 3128, 3140, 3144, 3548
Zero-point energy: 1041 kJ/mol
Entropy at 298.15 K (vibrations below 60 cm^-1 counted as 60): 624.4 J/(mol K)
Rotational constants (GHz): 0.333, 0.224, 0.179

COc1ccc(C[C@@H](C#N)[C@H]2CO2)cc1, C12H13NO2:

28
COc1ccc(C[C@@H](C#N)[C@H]2CO2)cc1
C -3.1834 -0.8647 -3.3157
O -2.1472 0.0981 -3.3200
C -1.5252 0.3372 -2.1360
C -1.8378 -0.2990 -0.9386
C -1.1297 0.0292 0.2176
C -0.1160 0.9788 0.2036
C 0.6717 1.2913 1.4447
C 1.9781 0.4713 1.5194
C 2.7516 0.8760 2.6960
N 3.3560 1.1996 3.6272
C 1.6814 -1.0133 1.5302
C 2.2847 -1.9548 2.4692
O 0.9417 -1.4819 2.6528
C 0.1808 1.6080 -1.0096
C -0.5107 1.2966 -2.1663
H -3.5529 -0.9100 -4.3344
H -2.8083 -1.8461 -3.0204
H -3.9934 -0.5694 -2.6469
H -2.6193 -1.0409 -0.8868
H -1.3728 -0.4745 1.1447
H 0.0857 1.0655 2.3351
H 0.9275 2.3505 1.4761
H 2.5856 0.6877 0.6369
H 1.3260 -1.3897 0.5779
H 2.3621 -2.9970 2.1893
H 2.9928 -1.5944 3.2034
H 0.9596 2.3601 -1.0456
H -0.2886 1.7859 -3.1037

Harmonic vibrations (cm^-1): 35, 37, 51, 83, 103, 137, 166, 186, 216, 251, 271, 346, 363, 382, 416, 425, 476, 516, 563, 570, 645, 652, 726, 752, 770, 829, 840, 851, 865, 921, 956, 968, 972, 978, 1031, 1054, 1081, 1102, 1110, 1130, 1174, 1180, 1183, 1195, 1199, 1214, 1239, 1288, 1289, 1302, 1332, 1337, 1363, 1383, 1436, 1457, 1480, 1495, 1507, 1518, 1536, 1557, 1629, 1666, 2293, 3023, 3051, 3060, 3092, 3114, 3121, 3149, 3160, 3167, 3175, 3206, 3220, 3220
Zero-point energy: 597 kJ/mol
Entropy at 298.15 K (vibrations below 60 cm^-1 counted as 60): 497.4 J/(mol K)
Rotational constants (GHz): 1.488, 0.284, 0.254

OB(O)[C@@H]1CC[C@@H](/N=C/[C@]2(C(F)(F)F)CCCN2)C1, C11H18BF3N2O2:

37
OB(O)[C@@H]1CC[C@@H](/N=C/[C@]2(C(F)(F)F)CCCN2)C1
O -1.1068 -1.4136 4.3889
B -1.2822 -2.3836 3.4488
O -1.6780 -3.6197 3.8837
C -1.0118 -2.0300 1.9390
C -1.0992 -3.1756 0.9258
C -0.4525 -2.6046 -0.3433
C 0.5420 -1.5187 0.1352
N 0.1435 -0.2319 -0.4187
C 0.9392 0.3365 -1.2205
C 0.5999 1.6843 -1.8224
C 0.5310 1.5149 -3.3396
F 0.3565 2.6777 -3.9672
F -0.4622 0.7028 -3.7023
F 1.6720 0.9800 -3.8164
C 1.6675 2.7423 -1.4543
C 0.8398 3.9766 -1.0999
C -0.3998 3.3577 -0.4775
N -0.6706 2.2195 -1.3607
C 0.3971 -1.4827 1.6649
H -1.3013 -1.7364 5.2716
H -1.7834 -4.2475 3.1687
H -1.7233 -1.2518 1.6390
H -2.1175 -3.5220 0.7471
H -0.5145 -4.0297 1.2840
H -1.2073 -2.1263 -0.9669
H 0.0404 -3.3642 -0.9476
H 1.5693 -1.7573 -0.1613
H 1.8997 -0.1041 -1.5070
H 2.2186 2.3961 -0.5791
H 2.3827 2.9067 -2.2569
H 1.3631 4.6524 -0.4271
H 0.5669 4.5195 -2.0032
H -0.1871 3.0435 0.5515
H -1.2530 4.0329 -0.4624
H -1.1812 1.4852 -0.8867
H 0.5578 -0.4835 2.0647
H 1.1451 -2.1453 2.1082

Harmonic vibrations (cm^-1): 10, 16, 19, 48, 68, 74, 82, 126, 136, 149, 183, 205, 258, 272, 297, 340, 344, 361, 376, 422, 435, 472, 502, 538, 543, 560, 572, 586, 587, 643, 660, 680, 704, 774, 825, 841, 853, 880, 889, 917, 927, 939, 946, 952, 973, 1004, 1006, 1012, 1027, 1035, 1040, 1082, 1102, 1110, 1133, 1144, 1178, 1181, 1197, 1204, 1218, 1230, 1243, 1257, 1263, 1270, 1283, 1312, 1324, 1333, 1342, 1343, 1354, 1355, 1358, 1380, 1395, 1411, 1437, 1484, 1484, 1490, 1495, 1506, 1511, 1533, 1717, 2988, 2998, 3005, 3016, 3036, 3038, 3058, 3062, 3074, 3083, 3099, 3114, 3115, 3122, 3134, 3528, 3852, 3885
Zero-point energy: 795 kJ/mol
Entropy at 298.15 K (vibrations below 60 cm^-1 counted as 60): 585.8 J/(mol K)
Rotational constants (GHz): 0.757, 0.162, 0.145